Calculated reaction energies (isolated molecules, 298.15 K, from a machine-learned potential, ±0.03 eV)

reaction                                       reaction enthalpy (eV)
COCOCC(C)=O + ClCl → CC(=O)COCOCCl + Cl        -1.373
COCOCC(C)=O + CO → COCOCC(C)(O)OC              -0.403
COCOCC(C)=O + CN → CN=C(C)COCOC + O            0.025
COCOCC(C)=O + C → CC=O + CCOCOC                0.303
COCOCC(F)(F)F + C → CC(F)(F)F + COCOC          0.010
COCOCC(F)(F)F + ClCl → COC(Cl)OCC(F)(F)F + Cl  -1.343
COCOCC(F)(F)F + C → CCOCOC + FC(F)F            0.236
COCOCC(F)(F)F + ClCl → FC(F)(F)COCOCCl + Cl    -1.345
COCOCC(F)F + C → CC(F)F + COCOC                0.084
COCOCC(F)F + C → CCOCOC + FCF                  0.278
COCOCC(F)F + ClCl → FC(F)COCOCCl + Cl          -1.351
COCOCC(F)F + ClCl → COCOCC(F)(F)Cl + Cl        -1.266
COCOCC1CCC1 + ClCl → COCOCC1CC(Cl)C1 + Cl      -1.407
COCOCC1CCC1 + [H][H] → CCC(C)COCOC             -1.516
COCOCC1CCC1 + C → CC1CCC1 + COCOC              0.245
COCOCC1CCC1 + [H][H] → CCCCCOCOC               -1.444
COCOCC=O + O → COCOCC(O)O                      -0.398
COCOCC=O + NO → COCOCC=NO + O                  -0.578
COCOCC=O + C → C=O + CCOCOC                    0.325
COCOCC=O + CN → CN=CCOCOC + O                  -0.236
COCOCCC(=O)O → CCOCOC + O=C=O                  -0.280
COCOCCC(=O)O + CN → CNC(=O)CCOCOC + O          -0.291
COCOCCC(=O)O + ClCl → O=C(O)CCOCOCCl + Cl      -1.323
COCOCCC(=O)O + C → CC(=O)O + CCOCOC            0.114